**Conformers, calculated (isolated molecules, atoms numbered as in the SMILES, hydrogens last, ±0.004 eV)**

C=CCCN(C)C(=O)Cc1ccc(N)cc1:

conformer: shape | ΔE (eV)
1: C1-C2-C3-C4 -122°; C2-C3-C4-N5 59°; C3-C4-N5-C6 65°; C4-N5-C7-O8 -3°; N5-C7-C9-C10 -76° | 0.000
2: C1-C2-C3-C4 0°; C2-C3-C4-N5 -179°; C3-C4-N5-C6 -70°; C4-N5-C7-O8 -169°; N5-C7-C9-C10 -76° | 0.007
3: C1-C2-C3-C4 -114°; C2-C3-C4-N5 -177°; C3-C4-N5-C6 -81°; C4-N5-C7-O8 7°; N5-C7-C9-C10 75° | 0.023
4: C1-C2-C3-C4 -112°; C2-C3-C4-N5 63°; C3-C4-N5-C6 -104°; C4-N5-C7-O8 -3°; N5-C7-C9-C10 -72° | 0.031
5: C1-C2-C3-C4 -117°; C2-C3-C4-N5 -178°; C3-C4-N5-C6 -96°; C4-N5-C7-O8 -3°; N5-C7-C9-C10 -71° | 0.045

CC(C)/C=C/N(C)Cc1ccc(C(F)(F)F)cc1:

1: C1-C2-C4-C5 -116°; C4-C5-N6-C7 5°; C5-N6-C8-C9 -77°; N6-C8-C9-C10 -101°; C11-C12-C13-F14 -79° | 0.000
2: C1-C2-C4-C5 -116°; C4-C5-N6-C7 5°; C5-N6-C8-C9 -82°; N6-C8-C9-C10 -111°; C11-C12-C13-F14 31° | 0.001
3: C1-C2-C4-C5 -114°; C4-C5-N6-C7 6°; C5-N6-C8-C9 -86°; N6-C8-C9-C10 -144°; C11-C12-C13-F14 10° | 0.007
4: C1-C2-C4-C5 -122°; C4-C5-N6-C7 -143°; C5-N6-C8-C9 72°; N6-C8-C9-C10 27°; C11-C12-C13-F14 132° | 0.011
5: C1-C2-C4-C5 2°; C4-C5-N6-C7 7°; C5-N6-C8-C9 -85°; N6-C8-C9-C10 -148°; C11-C12-C13-F14 8° | 0.027

CC(C)/C=C\N(C)Cc1ccc(C(F)(F)F)cc1:

1: C1-C2-C4-C5 -116°; C4-C5-N6-C7 -164°; C5-N6-C8-C9 -153°; N6-C8-C9-C10 31°; C11-C12-C13-F14 -44° | 0.000
2: C1-C2-C4-C5 -124°; C4-C5-N6-C7 167°; C5-N6-C8-C9 150°; N6-C8-C9-C10 -25°; C11-C12-C13-F14 27° | 0.001
3: C1-C2-C4-C5 -123°; C4-C5-N6-C7 -73°; C5-N6-C8-C9 -164°; N6-C8-C9-C10 -130°; C11-C12-C13-F14 -102° | 0.025
4: C1-C2-C4-C5 -138°; C4-C5-N6-C7 1°; C5-N6-C8-C9 -90°; N6-C8-C9-C10 -129°; C11-C12-C13-F14 152° | 0.026